## Conformers (calculated, gas phase, atoms numbered as in the SMILES, hydrogens last, ±0.004 eV)

### O=[N+]([O-])c1ccc(C[C@@H]2CC[C@@H]3CCS[C@H]3C2)nc1

conformer	shape	energy above the lowest (eV)
1	O1-N2-C4-C5 179°; C6-C7-C8-C9 -109°; C7-C8-C9-C10 -174°; C8 on C9 axial; C13 on C12 equatorial; S15 on C16 equatorial	0.000
2	O1-N2-C4-C5 -180°; C6-C7-C8-C9 112°; C7-C8-C9-C10 -65°; C8 on C9 axial; C13 on C12 equatorial; S15 on C16 equatorial	0.010
3	O1-N2-C4-C5 -180°; C6-C7-C8-C9 -73°; C7-C8-C9-C10 -60°; C8 on C9 axial; C13 on C12 equatorial; S15 on C16 equatorial	0.014
4	O1-N2-C4-C5 179°; C6-C7-C8-C9 77°; C7-C8-C9-C10 -179°; C8 on C9 axial; C13 on C12 equatorial; S15 on C16 equatorial	0.018

### O=[N+]([O-])c1ccc(C[C@@H]2CC[C@H]3CCS[C@H]3C2)nc1

conformer	shape	energy above the lowest (eV)
1	O1-N2-C4-C5 -180°; C6-C7-C8-C9 73°; C7-C8-C9-C10 -176°; C8 on C9 equatorial; C13 on C12 equatorial; S15 on C16 axial	0.000
2	O1-N2-C4-C5 -179°; C6-C7-C8-C9 114°; C7-C8-C9-C10 -64°; C8 on C9 equatorial; C13 on C12 equatorial; S15 on C16 axial	0.004
3	O1-N2-C4-C5 -179°; C6-C7-C8-C9 95°; C7-C8-C9-C10 64°; C8 on C9 equatorial; C13 on C12 equatorial; S15 on C16 axial	0.034
4	O1-N2-C4-C5 180°; C6-C7-C8-C9 -79°; C7-C8-C9-C10 -59°; C8 on C9 axial; C13 on C12 axial; S15 on C16 equatorial	0.088
5	O1-N2-C4-C5 -2°; C6-C7-C8-C9 78°; C7-C8-C9-C10 -178°; C8 on C9 axial; C13 on C12 axial; S15 on C16 equatorial	0.089

### COC(=O)[C@@H]1CC[C@@H](CN)C[C@@H]1Cl

conformer	shape	energy above the lowest (eV)
1	C1-O2-C3-O4 3°; O2-C3-C5-C6 178°; C7-C8-C9-N10 -62°; C8-C9-N10-H25 74°; C3 on C5 equatorial; C9 on C8 equatorial; Cl13 on C12 axial	0.000
2	C1-O2-C3-O4 3°; O2-C3-C5-C6 179°; C7-C8-C9-N10 64°; C8-C9-N10-H25 81°; C3 on C5 equatorial; C9 on C8 equatorial; Cl13 on C12 axial	0.003
3	C1-O2-C3-O4 2°; O2-C3-C5-C6 177°; C7-C8-C9-N10 -175°; C8-C9-N10-H25 168°; C3 on C5 equatorial; C9 on C8 equatorial; Cl13 on C12 axial	0.009
4	C1-O2-C3-O4 2°; O2-C3-C5-C6 178°; C7-C8-C9-N10 62°; C8-C9-N10-H25 -58°; C3 on C5 equatorial; C9 on C8 equatorial; Cl13 on C12 axial	0.020
5	C1-O2-C3-O4 -2°; O2-C3-C5-C6 4°; C7-C8-C9-N10 -63°; C8-C9-N10-H25 61°; C3 on C5 equatorial; C9 on C8 equatorial; Cl13 on C12 axial	0.020

### COC(=O)[C@@H]1CC[C@@H](CN)C[C@H]1Cl

conformer	shape	energy above the lowest (eV)
1	C1-O2-C3-O4 1°; O2-C3-C5-C6 -106°; C7-C8-C9-N10 -63°; C8-C9-N10-H25 -71°; C3 on C5 equatorial; C9 on C8 equatorial; Cl13 on C12 equatorial	0.000
2	C1-O2-C3-O4 1°; O2-C3-C5-C6 -107°; C7-C8-C9-N10 63°; C8-C9-N10-H25 -164°; C3 on C5 equatorial; C9 on C8 equatorial; Cl13 on C12 equatorial	0.016
3	C1-O2-C3-O4 -2°; O2-C3-C5-C6 78°; C7-C8-C9-N10 -63°; C8-C9-N10-H25 172°; C3 on C5 equatorial; C9 on C8 equatorial; Cl13 on C12 equatorial	0.029
4	C1-O2-C3-O4 -2°; O2-C3-C5-C6 78°; C7-C8-C9-N10 -62°; C8-C9-N10-H25 62°; C3 on C5 equatorial; C9 on C8 equatorial; Cl13 on C12 equatorial	0.042
5	C1-O2-C3-O4 -2°; O2-C3-C5-C6 77°; C7-C8-C9-N10 60°; C8-C9-N10-H25 -79°; C3 on C5 equatorial; C9 on C8 equatorial; Cl13 on C12 equatorial	0.049